Bond dissociation enthalpy by substituent, computed (gas phase, 298.15 K, ±0.03 eV)

substituent,molecule,product,bond dissociation enthalpy (eV)
ethyl,CCc1cccc(CCS(C)(=O)=O)c1,CCc1c[c]ccc1 + [CH2]CS(C)(=O)=O,4.488
amino,CS(=O)(=O)CCc1cccc(N)c1,[CH2]CS(C)(=O)=O + Nc1c[c]ccc1,4.490
methylthio,CSc1cccc(CCS(C)(=O)=O)c1,CSc1c[c]ccc1 + [CH2]CS(C)(=O)=O,4.498
carbamoyl,CS(=O)(=O)CCc1cccc(C(N)=O)c1,[CH2]CS(C)(=O)=O + NC(=O)c1c[c]ccc1,4.492
hydroxymethyl,CS(=O)(=O)CCc1cccc(CO)c1,[CH2]CS(C)(=O)=O + OCc1c[c]ccc1,4.455
methoxycarbonyl,COC(=O)c1cccc(CCS(C)(=O)=O)c1,COC(=O)c1c[c]ccc1 + [CH2]CS(C)(=O)=O,4.463
cyclopropyl,CS(=O)(=O)CCc1cccc(C2CC2)c1,[CH2]CS(C)(=O)=O + [c]1cccc(C2CC2)c1,4.497
methyl,Cc1cccc(CCS(C)(=O)=O)c1,Cc1c[c]ccc1 + [CH2]CS(C)(=O)=O,4.472